## Conformers of C=C[C@@H](c1cncn1CS(=O)(=O)N[P@](C)CCCO)S(=O)(=O)NC (computed, gas phase, atoms numbered as in the SMILES, hydrogens last, from a machine-learned potential, ±0.4 kJ/mol)

{"conformer": "1", "shape": "C1-C2-C3-C4 131°; C2-C3-C4-C5 59°; C7-N8-C9-S10 114°; N8-C9-S10-O11 85°; C9-S10-N13-P14 -72°; hydrogen bond N13-H···O21 1.92 Å", "relative_energy_kj_per_mol": 0.00}
{"conformer": "2", "shape": "C1-C2-C3-C4 26°; C2-C3-C4-C5 36°; C7-N8-C9-S10 -99°; N8-C9-S10-O11 -63°; C9-S10-N13-P14 -93°", "relative_energy_kj_per_mol": 21.97}
{"conformer": "3", "shape": "C1-C2-C3-C4 130°; C2-C3-C4-C5 67°; C7-N8-C9-S10 90°; N8-C9-S10-O11 -29°; C9-S10-N13-P14 71°", "relative_energy_kj_per_mol": 27.58}
{"conformer": "4", "shape": "C1-C2-C3-C4 -18°; C2-C3-C4-C5 110°; C7-N8-C9-S10 76°; N8-C9-S10-O11 -60°; C9-S10-N13-P14 -97°", "relative_energy_kj_per_mol": 32.96}
{"conformer": "5", "shape": "C1-C2-C3-C4 140°; C2-C3-C4-C5 112°; C7-N8-C9-S10 66°; N8-C9-S10-O11 -67°; C9-S10-N13-P14 -110°; hydrogen bond O19-H···O21 1.98 Å", "relative_energy_kj_per_mol": 33.68}